Enthalpies of isomers, computed (isolated molecules, 298.15 K):

C10H13ClOS (±0.6 kcal/mol)

isomer: ΔH relative to the lowest isomer listed (kcal/mol)
- CC(=O)C[C@H](Cl)CCc1cccs1: 0.0
- CS[C@H](CO)Cc1ccc(Cl)cc1: 2.7
- CSCC[C@H](Cl)Oc1ccccc1: 7.2
- COc1ccc([C@H](Cl)CCS)cc1: 8.1
- C[S@](=O)CC[C@@H](Cl)c1ccccc1: 13.6
- C[S@](=O)CCCc1ccc(Cl)cc1: 14.1

C7H9NO2S (±0.2 kcal/mol)

- C[S@](=O)CC(=O)/C=C/CC#N: 0.0
- C[S@](=O)CC(=O)/C=C\CC#N: 2.3

C11H22BN3O2S (±0.3 kcal/mol)

- CN1CNC[C@]23CC[C@@H](B(O)O)S[C@H]2N(C)C[C@@H]13: 0.0
- CN1CNC[C@]23CC[C@H](B(O)O)S[C@H]2N(C)C[C@@H]13: 7.1
- CN1CNC[C@]23CC[C@H](B(O)O)S[C@@H]2N(C)C[C@@H]13: 26.2
- CN1CNC[C@]23CC[C@@H](B(O)O)S[C@@H]2N(C)C[C@@H]13: 28.9

C3H6ClN (±0.2 kcal/mol)

- C/C(N)=C/Cl: 0.0
- C[C@H]1N[C@@H]1Cl: 18.6
- ClCN1CC1: 24.5

C11H15N (±0.5 kcal/mol)

- Cc1ccc2c(c1)NCCCC2: 0.0
- c1cc2c(cn1)CCCCCC2: 3.2
- c1ccc2c(c1)CCCNCC2: 7.4

C16H23NO2S (±0.9 kcal/mol)

- CSc1ccc(NC(=O)[C@H]2CCCO2)cc1C(C)(C)C: 0.0
- CC(=O)N[C@H]1CC[C@@H]2CCC[C@]2(COc2ccsc2)C1: 0.3
- Oc1cccnc1CCC[C@H]1CCO[C@H]2CSCC[C@H]12: 5.2
- CN(c1ccc(S(C)(=O)=O)cc1)[C@H]1C[C@@H]2CCC[C@@H]2C1: 15.1
- O=S(=O)(NC1CCC1)[C@H]1CCCCCc2ccccc21: 20.5

C10H15ClO (±0.2 kcal/mol)

- C=CC[C@H](C=C)OC/C=C/CCl: 0.0
- C=CC[C@H](C=C)OC/C=C\CCl: 0.9

C14H19F3NO2PS2 (±0.3 kcal/mol)

- C[P@](CS(=O)(=O)N[C@H]1CSCC[C@H]1C(F)(F)F)c1ccccc1: 0.0
- C[P@](CS(=O)(=O)N[C@@H]1CSCC[C@H]1C(F)(F)F)c1ccccc1: 0.8
- C[P@](CS(=O)(=O)N[C@H]1CSCC[C@@H]1C(F)(F)F)c1ccccc1: 0.9
- C[P@](CS(=O)(=O)N[C@@H]1CSCC[C@@H]1C(F)(F)F)c1ccccc1: 1.4